## Conformers of C=C(C#N)CO/C=C\Cl (calculated, gas phase, atoms numbered as in the SMILES, hydrogens last, from a machine-learned potential, ±0.004 eV)

| conformer | shape | relative energy (eV) |
| --- | --- | --- |
| 1 | C1-C2-C5-O6 7°; C2-C5-O6-C7 81°; C5-O6-C7-C8 -155° | 0.000 |
| 2 | C1-C2-C5-O6 -1°; C2-C5-O6-C7 -177°; C5-O6-C7-C8 -175° | 0.023 |
| 3 | C1-C2-C5-O6 -108°; C2-C5-O6-C7 -84°; C5-O6-C7-C8 170° | 0.074 |
| 4 | C1-C2-C5-O6 -121°; C2-C5-O6-C7 70°; C5-O6-C7-C8 -174° | 0.080 |